Relaxed molecules: computed positions (Å); atoms in no particular order

atom x y z
C1 0.214 0.092 -0.571
C2 -0.562 1.317 -0.923
H3 -0.517 2.057 -0.124
H4 -0.196 1.763 -1.848
H5 0.309 -0.674 -1.332
O6 -1.922 1.023 -1.224
O7 -2.558 0.683 0.030
H8 2.690 -3.084 1.623
H9 0.652 0.674 1.394
C10 1.505 -1.253 0.998
C11 2.135 -2.227 1.335
H12 -2.517 -0.281 0.004
C13 0.764 -0.092 0.636

Bonds of each atom but hydrogen, with their lengths:
C1: C2 1.492, H5 1.084, C13 1.339
C2: C1 1.492, H3 1.090, H4 1.090, O6 1.424
O6: C2 1.424, O7 1.447
O7: O6 1.447, H12 0.965
C10: C11 1.208, C13 1.424
C11: H8 1.061, C10 1.208
C13: C1 1.339, H9 1.083, C10 1.424

Double bond: C1=C13
Triple bond: C10#C11

SMILES: C#C/C=C/COO

Atoms in the order of the SMILES: C11, C10, C13, C1, C2, O6, O7


atom x y z
C1 0.488 2.239 2.000
H2 -0.718 0.801 0.209
C3 0.894 1.062 -1.137
H4 0.409 3.064 1.292
C5 0.330 0.482 0.146
H6 -1.880 -2.480 -2.686
H7 2.602 -0.428 1.265
N8 0.451 -0.971 0.090
H9 0.079 -1.772 -1.752
C10 2.202 0.443 1.764
H11 0.102 -1.336 0.971
O12 0.678 2.391 -1.203
O13 1.459 0.451 -2.003
C14 -1.666 -1.833 -0.624
H15 2.732 0.828 2.624
H16 1.080 2.691 -2.028
N17 -0.382 -1.498 -0.904
C18 -2.410 -2.521 -1.736
O19 -2.162 -1.602 0.468
H20 1.095 2.557 2.844
H21 -3.386 -2.055 -1.841
H22 -2.564 -3.563 -1.458
H23 -0.519 2.019 2.357
C24 1.082 1.031 1.343

Bonds of each atom but hydrogen, with their lengths:
C1: H4 1.090, H20 1.087, H23 1.091, C24 1.498
C3: C5 1.517, O12 1.348, O13 1.201
C5: H2 1.097, C3 1.517, N8 1.459, C24 1.516
N8: C5 1.459, H11 1.015, N17 1.400
C10: H7 1.081, H15 1.081, C24 1.333
O12: C3 1.348, H16 0.966
O13: C3 1.201
C14: N17 1.356, C18 1.504, O19 1.221
N17: N8 1.400, H9 1.003, C14 1.356
C18: H6 1.089, C14 1.504, H21 1.087, H22 1.089
O19: C14 1.221
C24: C1 1.498, C5 1.516, C10 1.333

Double bonds: C3=O13, C10=C24, C14=O19

SMILES: C=C(C)[C@H](NNC(C)=O)C(=O)O

Atoms in the order of the SMILES: C10, C24, C1, C5, N8, N17, C14, C18, O19, C3, O13, O12


atom x y z
H1 -2.191 -2.569 1.579
C2 1.445 1.203 -0.559
C3 -0.810 -1.573 0.291
H4 1.109 3.263 -0.006
H5 -0.866 -1.771 2.431
C6 0.542 2.348 -0.141
H7 1.285 -0.467 -2.482
H8 0.003 2.108 0.769
C9 0.701 -0.091 -0.741
N10 0.705 -0.859 -1.750
H11 -0.154 -2.424 0.115
C12 -1.556 -1.685 1.594
Cl13 -0.685 2.683 -1.395
H14 1.965 1.451 -1.482
H15 -1.481 -1.492 -0.564
H16 -2.186 -0.812 1.753
O17 -0.014 -0.381 0.360
H18 2.189 1.064 0.228

Bonds of each atom but hydrogen, with their lengths:
C2: C6 1.517, C9 1.504, H14 1.088, H18 1.092
C3: H11 1.089, C12 1.506, H15 1.090, O17 1.435
C6: C2 1.517, H4 1.085, H8 1.085, Cl13 1.786
C9: C2 1.504, N10 1.268, O17 1.344
N10: H7 1.013, C9 1.268
C12: H1 1.089, C3 1.506, H5 1.088, H16 1.088
Cl13: C6 1.786
O17: C3 1.435, C9 1.344

Double bond: C9=N10

SMILES: CCOC(=N)CCCl

Atoms in the order of the SMILES: C12, C3, O17, C9, N10, C2, C6, Cl13


atom x y z
H1 -0.160 -3.872 2.681
H2 -3.247 -3.903 3.480
H3 -2.385 -0.570 -0.225
C4 -2.028 -3.242 1.840
H5 -0.194 3.539 -0.904
C6 1.884 1.803 -1.256
C7 -2.850 -4.287 2.540
H8 -2.253 -5.167 2.769
C9 -1.881 -1.304 0.388
C10 0.099 -2.164 1.418
H11 1.654 2.138 -0.239
C12 3.738 2.846 -2.507
C13 0.338 -0.205 -0.074
H14 -0.911 0.162 -1.751
H15 1.169 -2.123 1.583
H16 1.282 0.014 0.403
H17 4.199 3.675 -3.025
O18 0.689 1.361 -1.879
H19 -0.245 5.280 -1.211
H20 0.978 4.634 -0.109
C21 -0.497 -1.225 0.574
C22 0.410 4.435 -1.015
H23 2.602 0.982 -1.188
S24 1.488 4.314 -2.454
C25 -0.003 0.405 -1.217
H26 4.315 1.942 -2.374
C27 -0.652 -3.156 2.037
H28 -3.696 -4.597 1.927
C29 -2.627 -2.299 1.003
H30 -3.696 -2.337 0.843
C31 2.480 2.917 -2.057

Bonds of each atom but hydrogen, with their lengths:
C4: C7 1.503, C27 1.393, C29 1.396
C6: H11 1.095, O18 1.418, H23 1.093, C31 1.496
C7: H2 1.090, C4 1.503, H8 1.088, H28 1.090
C9: H3 1.081, C21 1.399, C29 1.387
C10: H15 1.083, C21 1.396, C27 1.390
C12: H17 1.081, H26 1.081, C31 1.338
C13: H16 1.080, C21 1.469, C25 1.340
O18: C6 1.418, C25 1.353
C21: C9 1.399, C10 1.396, C13 1.469
C22: H5 1.086, H19 1.087, H20 1.088, S24 1.802
S24: C22 1.802, C31 1.759
C25: C13 1.340, H14 1.081, O18 1.353
C27: H1 1.081, C4 1.393, C10 1.390
C29: C4 1.396, C9 1.387, H30 1.082
C31: C6 1.496, C12 1.338, S24 1.759

Double bonds: C12=C31, C13=C25
Aromatic bonds: C4:C27, C4:C29, C9:C21, C9:C29, C10:C21, C10:C27

SMILES: C=C(CO/C=C/c1ccc(C)cc1)SC

Atoms in the order of the SMILES: C12, C31, C6, O18, C25, C13, C21, C9, C29, C4, C7, C27, C10, S24, C22


atom x y z
P1 0.758 -1.189 -3.215
H2 -0.491 2.895 3.668
C3 1.371 -0.551 -0.520
H4 -0.790 0.682 -3.042
H5 -2.583 0.867 1.300
H6 0.784 -1.228 1.512
C7 0.444 -2.850 -2.505
C8 0.125 0.497 1.295
H9 0.072 1.243 3.945
H10 2.059 0.583 -2.209
H11 -0.276 -3.359 -3.146
C12 -0.641 1.612 1.939
H13 -0.652 2.441 1.231
H14 0.510 1.463 -0.542
C15 -2.079 1.171 2.216
H16 1.075 2.375 3.036
C17 1.884 -0.454 -1.922
O18 1.552 -1.598 0.128
H19 0.060 -2.810 -1.487
H20 2.821 -1.004 -1.997
O21 0.259 -0.580 2.056
C22 0.051 2.059 3.226
H23 1.368 -3.427 -2.506
H24 -1.604 -0.820 -3.467
H25 -1.148 -0.515 -1.780
C26 0.643 0.563 0.036
C27 -0.845 -0.383 -2.819
H28 -2.640 1.990 2.663
H29 -2.087 0.329 2.907

Bonds of each atom but hydrogen, with their lengths:
P1: C7 1.833, C17 1.865, C27 1.837
C3: C17 1.496, O18 1.245, C26 1.442
C7: P1 1.833, H11 1.090, H19 1.089, H23 1.089
C8: C12 1.498, O21 1.326, C26 1.363
C12: C8 1.498, H13 1.090, C15 1.529, C22 1.528
C15: H5 1.089, C12 1.529, H28 1.089, H29 1.089
C17: P1 1.865, C3 1.496, H10 1.090, H20 1.089
O18: C3 1.245
O21: H6 0.996, C8 1.326
C22: H2 1.090, H9 1.088, C12 1.528, H16 1.088
C26: C3 1.442, C8 1.363, H14 1.078
C27: P1 1.837, H4 1.089, H24 1.089, H25 1.090

Double bonds: C3=O18, C8=C26

SMILES: CC(C)/C(O)=C/C(=O)CP(C)C

Atoms in the order of the SMILES: C22, C12, C15, C8, O21, C26, C3, O18, C17, P1, C27, C7


atom x y z
C1 0.164 -1.686 -0.845
H2 -0.157 2.735 0.332
C3 -1.507 -2.835 -2.262
C4 -2.807 -3.126 -2.642
C5 2.138 3.114 1.596
C6 -3.625 -1.730 -0.870
H7 -4.450 -1.309 -0.308
C8 -0.024 0.728 -0.250
H9 -5.321 -3.682 -2.861
H10 -2.990 -3.789 -3.478
H11 -5.888 -2.703 -1.643
C12 5.699 3.566 3.554
H13 -2.146 -0.812 0.363
H14 1.739 -0.530 -0.141
H15 1.501 3.989 1.540
C16 1.724 1.960 1.032
H17 2.367 1.093 1.102
C18 0.683 -0.529 -0.382
N19 -5.197 -2.816 -2.365
H20 6.466 2.937 3.107
C21 3.378 3.260 2.273
C22 -1.230 -1.966 -1.201
H23 -1.002 0.789 -0.707
H24 5.598 3.287 4.601
C25 4.430 3.406 2.854
C26 0.457 1.842 0.351
C27 -2.320 -1.436 -0.502
H28 0.853 -2.510 -0.995
H29 -0.684 -3.281 -2.807
C30 -3.886 -2.571 -1.952
H31 6.037 4.600 3.509

Bonds of each atom but hydrogen, with their lengths:
C1: C18 1.350, C22 1.466, H28 1.085
C3: C4 1.385, C22 1.399, H29 1.083
C4: C3 1.385, H10 1.083, C30 1.396
C5: H15 1.084, C16 1.350, C21 1.420
C6: H7 1.083, C27 1.387, C30 1.395
C8: C18 1.448, H23 1.081, C26 1.354
C12: H20 1.088, H24 1.088, C25 1.458, H31 1.089
C16: C5 1.350, H17 1.082, C26 1.443
C18: C1 1.350, C8 1.448, H14 1.083
N19: H9 1.006, H11 1.006, C30 1.396
C21: C5 1.420, C25 1.211
C22: C1 1.466, C3 1.399, C27 1.399
C25: C12 1.458, C21 1.211
C26: H2 1.084, C8 1.354, C16 1.443
C27: C6 1.387, H13 1.081, C22 1.399
C30: C4 1.396, C6 1.395, N19 1.396

Double bonds: C1=C18, C5=C16, C8=C26
Triple bond: C21#C25
Aromatic bonds: C3:C4, C3:C22, C4:C30, C6:C27, C6:C30, C22:C27

SMILES: CC#C/C=C/C=C\C=C/c1ccc(N)cc1

Atoms in the order of the SMILES: C12, C25, C21, C5, C16, C26, C8, C18, C1, C22, C27, C6, C30, N19, C4, C3


atom x y z
H1 0.612 0.788 -3.645
S2 -2.906 0.900 0.889
H3 0.408 -2.416 2.620
H4 1.538 0.153 -2.251
H5 2.774 1.091 1.179
H6 1.355 -1.915 1.202
C7 0.348 -2.050 1.599
H8 1.501 0.637 2.332
H9 -0.925 2.010 0.131
H10 -0.187 -2.784 0.994
O11 1.092 0.403 0.308
C12 0.637 0.047 -2.853
C13 -0.645 -0.720 -0.756
H14 -1.667 -1.076 -0.644
C15 -0.250 0.006 0.531
C16 1.706 1.114 1.374
H17 -0.866 1.568 1.842
O18 -0.352 -0.820 1.660
C19 -1.127 1.217 0.846
H20 1.373 2.152 1.405
C21 -0.565 0.194 -1.964
H22 0.647 -0.956 -3.282
O23 -1.441 1.004 -2.191
H24 -3.084 1.018 -0.431
H25 0.027 -1.566 -0.891

Bonds of each atom but hydrogen, with their lengths:
S2: C19 1.808, H24 1.337
C7: H3 1.086, H6 1.091, H10 1.091, O18 1.417
O11: C15 1.417, C16 1.421
C12: H1 1.085, H4 1.089, C21 1.502, H22 1.091
C13: H14 1.088, C15 1.530, C21 1.517, H25 1.089
C15: O11 1.417, C13 1.530, O18 1.403, C19 1.528
C16: H5 1.086, H8 1.090, O11 1.421, H20 1.091
O18: C7 1.417, C15 1.403
C19: S2 1.808, H9 1.087, C15 1.528, H17 1.088
C21: C12 1.502, C13 1.517, O23 1.214
O23: C21 1.214

Double bond: C21=O23

SMILES: COC(CS)(CC(C)=O)OC

Atoms in the order of the SMILES: C7, O18, C15, C19, S2, C13, C21, C12, O23, O11, C16


atom x y z
C1 -1.581 2.050 1.431
Cl2 -1.828 -0.870 -1.003
C3 1.179 -1.704 -0.002
H4 -2.436 1.389 1.472
C5 0.613 -1.152 -2.147
H6 1.520 0.359 -0.140
H7 0.496 2.259 1.327
O8 1.150 -2.159 -1.281
C9 -0.341 1.568 1.375
H10 1.437 -0.614 -2.620
H11 -0.297 0.780 -1.651
C12 -0.004 0.110 1.349
C13 -0.180 -0.219 -1.245
H14 0.007 -1.643 -2.901
H15 -1.770 3.114 1.440
C16 0.645 -0.282 0.032
H17 -0.898 -0.490 1.510
O18 1.588 -2.358 0.909
H19 0.702 -0.138 2.144

Bonds of each atom but hydrogen, with their lengths:
C1: H4 1.081, C9 1.332, H15 1.081
Cl2: C13 1.788
C3: O8 1.358, C16 1.519, O18 1.194
C5: O8 1.433, H10 1.092, C13 1.521, H14 1.085
O8: C3 1.358, C5 1.433
C9: C1 1.332, H7 1.086, C12 1.497
C12: C9 1.497, C16 1.520, H17 1.089, H19 1.092
C13: Cl2 1.788, C5 1.521, H11 1.085, C16 1.522
C16: C3 1.519, H6 1.098, C12 1.520, C13 1.522
O18: C3 1.194

Double bonds: C1=C9, C3=O18

SMILES: C=CC[C@H]1C(=O)OC[C@H]1Cl

Atoms in the order of the SMILES: C1, C9, C12, C16, C3, O18, O8, C5, C13, Cl2